Bond lengths and angles of CC(C)C[C@@H](O)c1ccccc1 (computed, gas phase, atoms numbered as in the SMILES, hydrogens last)

| bond | length (Å) |
| --- | --- |
| C1-C2 | 1.524 |
| C2-C3 | 1.524 |
| C2-C4 | 1.527 |
| C4-C5 | 1.521 |
| C5-O6 | 1.424 |
| C5-C7 | 1.509 |
| C7:C8 | 1.395 |
| C8:C9 | 1.390 |
| C9:C10 | 1.392 |
| C10:C11 | 1.390 |
| C11:C12 | 1.391 |
| C12:C7 | 1.393 |
| C1-H13 | 1.090 |
| C1-H14 | 1.090 |
| C1-H15 | 1.092 |
| C2-H16 | 1.092 |
| C3-H17 | 1.092 |
| C3-H18 | 1.090 |
| C3-H19 | 1.089 |
| C4-H20 | 1.093 |
| C4-H21 | 1.094 |
| C5-H22 | 1.095 |
| O6-H23 | 0.960 |
| C8-H24 | 1.081 |
| C9-H25 | 1.081 |
| C10-H26 | 1.081 |
| C11-H27 | 1.081 |
| C12-H28 | 1.083 |

| angle | value (degrees) |
| --- | --- |
| C1-C2-C3 | 110.4 |
| C1-C2-C4 | 109.4 |
| C3-C2-C4 | 112.0 |
| C2-C4-C5 | 114.9 |
| C4-C5-O6 | 106.7 |
| C4-C5-C7 | 111.0 |
| O6-C5-C7 | 112.0 |
| C5-C7-C8 | 120.6 |
| C5-C7-C12 | 120.3 |
| C8-C7-C12 | 119.1 |
| C7-C8-C9 | 120.4 |
| C8-C9-C10 | 120.2 |
| C9-C10-C11 | 119.7 |
| C10-C11-C12 | 120.0 |